## Computed bond strengths (gas phase, 298.15 K, ±0.5 kcal/mol)

### c1cc2occc2nn1

bond	radicals formed	bond dissociation enthalpy (kcal/mol)
C-H	[c]1cc2occc2nn1 + hydrogen atom, [H]	109.4
C-H	[c]1cnnc2ccoc12 + hydrogen atom, [H]	113.0
C-H	[c]1cc2nnccc2o1 + hydrogen atom, [H]	119.9
C-H	[c]1coc2ccnnc12 + hydrogen atom, [H]	121.5

### c1cc2oncc2nn1

bond	radicals formed	bond dissociation enthalpy (kcal/mol)
C-H	[c]1cc2oncc2nn1 + hydrogen atom, [H]	110.1
C-H	[c]1cnnc2cnoc12 + hydrogen atom, [H]	113.8
C-H	[c]1noc2ccnnc12 + hydrogen atom, [H]	117.8

### c1cc2onnc2nn1

bond	radicals formed	bond dissociation enthalpy (kcal/mol)
C-H	[c]1cc2onnc2nn1 + hydrogen atom, [H]	110.5
C-H	[c]1cnnc2nnoc12 + hydrogen atom, [H]	114.3

### c1cc2scnc2nn1

bond	radicals formed	bond dissociation enthalpy (kcal/mol)
C-H	[c]1cc2scnc2nn1 + hydrogen atom, [H]	110.0
C-H	[c]1cnnc2ncsc12 + hydrogen atom, [H]	111.2
C-H	[c]1nc2nnccc2s1 + hydrogen atom, [H]	110.5